## Bond lengths and angles, computed (isolated molecules, atoms numbered as in the SMILES, hydrogens last)

### O=C(N[C@@H](F)c1nnon1)[C@@]12CC[C@H]1COC2

bond,length (Å)
O1=C2,1.215
C2-N3,1.379
N3-C4,1.408
C4-F5,1.391
C4-C6,1.491
C6:N7,1.380
N7:N8,1.253
N8:O9,1.394
O9:N10,1.353
C2-C11,1.531
C11-C12,1.558
C12-C13,1.565
C13-C14,1.545
C14-C15,1.505
C15-O16,1.465
O16-C17,1.463
N10:C6,1.296
C14-C11,1.538
C17-C11,1.514

angle,value (degrees)
O1-C2-N3,121.0
O1-C2-C11,122.7
N3-C2-C11,116.3
C2-N3-C4,120.4
N3-C4-F5,110.9
N3-C4-C6,110.8
F5-C4-C6,107.1
C4-C6-N7,123.5
C4-C6-N10,124.8
N7-C6-N10,111.7
C6-N7-N8,107.3
N7-N8-O9,108.0
N8-O9-N10,108.7
O9-N10-C6,104.4

### O=C(N[C@@H](F)c1nnon1)[C@]12CC[C@H]1COC2

bond,length (Å)
O1=C2,1.212
C2-N3,1.381
N3-C4,1.408
C4-F5,1.392
C4-C6,1.490
C6:N7,1.380
N7:N8,1.253
N8:O9,1.394
O9:N10,1.353
C2-C11,1.505
C11-C12,1.536
C12-C13,1.547
C13-C14,1.550
C14-C15,1.531
C15-O16,1.433
O16-C17,1.422
N10:C6,1.295
C14-C11,1.561
C17-C11,1.529

angle,value (degrees)
O1-C2-N3,122.3
O1-C2-C11,123.9
N3-C2-C11,113.8
C2-N3-C4,120.5
N3-C4-F5,111.0
N3-C4-C6,110.6
F5-C4-C6,107.0
C4-C6-N7,123.2
C4-C6-N10,125.0
N7-C6-N10,111.8
C6-N7-N8,107.3
N7-N8-O9,108.0
N8-O9-N10,108.7
O9-N10-C6,104.4

### O=C(N[C@@H](O)C[C@@H]1C[C@@H](Cl)C[C@H](NO)N1)c1ccccc1

bond,length (Å)
O1=C2,1.226
C2-N3,1.354
N3-C4,1.451
C4-O5,1.404
C4-C6,1.512
C6-C7,1.521
C7-C8,1.522
C8-C9,1.521
C9-Cl10,1.804
C9-C11,1.519
C11-C12,1.517
C12-N13,1.449
N13-O14,1.442
C12-N15,1.458
C2-C16,1.494
C16:C17,1.394
C17:C18,1.388
C18:C19,1.392
C19:C20,1.390
C20:C21,1.390
N15-C7,1.466
C21:C16,1.395

angle,value (degrees)
O1-C2-N3,120.8
O1-C2-C16,121.7
N3-C2-C16,117.5
C2-N3-C4,119.4
N3-C4-O5,111.5
N3-C4-C6,108.9
O5-C4-C6,108.5
C4-C6-C7,114.2
C6-C7-C8,112.2
C6-C7-N15,107.5
C8-C7-N15,108.2
C7-C8-C9,112.0
C8-C9-Cl10,109.8
C8-C9-C11,111.8

### O=C(N[C@@H](O)N1CC[C@@H](/C=N/O)C1)c1ccc2ncnnc2c1

bond,length (Å)
O1=C2,1.224
C2-N3,1.359
N3-C4,1.449
C4-O5,1.397
C4-N6,1.433
N6-C7,1.465
C7-C8,1.525
C8-C9,1.551
C9-C10,1.491
C10=N11,1.273
N11-O12,1.404
C9-C13,1.537
C2-C14,1.495
C14:C15,1.423
C15:C16,1.367
C16:C17,1.416
C17:N18,1.354
N18:C19,1.310
C19:N20,1.365
N20:N21,1.298
N21:C22,1.361
C22:C23,1.415
C13-N6,1.463
C23:C14,1.371
C22:C17,1.409

angle,value (degrees)
O1-C2-N3,121.9
O1-C2-C14,121.3
N3-C2-C14,116.8
C2-N3-C4,118.2
N3-C4-O5,112.3
N3-C4-N6,107.7
O5-C4-N6,108.1
C4-N6-C7,112.9
C4-N6-C13,112.7
C7-N6-C13,103.6
N6-C7-C8,102.6
C7-C8-C9,104.8
C8-C9-C10,111.5
C8-C9-C13,103.5

### O=C(N[C@@H](O)N1CC[C@@H](/C=N\O)C1)c1ccc2ncnnc2c1

bond,length (Å)
O1=C2,1.227
C2-N3,1.351
N3-C4,1.458
C4-O5,1.401
C4-N6,1.424
N6-C7,1.464
C7-C8,1.529
C8-C9,1.557
C9-C10,1.494
C10=N11,1.276
N11-O12,1.406
C9-C13,1.528
C2-C14,1.496
C14:C15,1.423
C15:C16,1.367
C16:C17,1.416
C17:N18,1.354
N18:C19,1.311
C19:N20,1.365
N20:N21,1.298
N21:C22,1.361
C22:C23,1.415
C13-N6,1.464
C23:C14,1.371
C22:C17,1.409

angle,value (degrees)
O1-C2-N3,122.1
O1-C2-C14,121.0
N3-C2-C14,116.9
C2-N3-C4,119.8
N3-C4-O5,110.2
N3-C4-N6,107.5
O5-C4-N6,112.0
C4-N6-C7,114.2
C4-N6-C13,115.8
C7-N6-C13,104.1
N6-C7-C8,103.2
C7-C8-C9,104.4
C8-C9-C10,113.7
C8-C9-C13,104.1

### O=C(N[C@@H](O)N1CC[C@H](/C=N/O)C1)c1ccc2ncnnc2c1

bond,length (Å)
O1=C2,1.227
C2-N3,1.351
N3-C4,1.460
C4-O5,1.402
C4-N6,1.419
N6-C7,1.475
C7-C8,1.537
C8-C9,1.531
C9-C10,1.497
C10=N11,1.271
N11-O12,1.404
C9-C13,1.527
C2-C14,1.496
C14:C15,1.423
C15:C16,1.367
C16:C17,1.416
C17:N18,1.354
N18:C19,1.310
C19:N20,1.365
N20:N21,1.298
N21:C22,1.361
C22:C23,1.415
C13-N6,1.463
C23:C14,1.371
C22:C17,1.409

angle,value (degrees)
O1-C2-N3,122.2
O1-C2-C14,121.0
N3-C2-C14,116.8
C2-N3-C4,119.8
N3-C4-O5,110.1
N3-C4-N6,107.8
O5-C4-N6,111.9
C4-N6-C7,114.2
C4-N6-C13,116.3
C7-N6-C13,107.6
N6-C7-C8,105.0
C7-C8-C9,104.5
C8-C9-C10,113.9
C8-C9-C13,101.5